Computed conformers (gas phase, atoms numbered as in the SMILES, hydrogens last, machine-learned potential, ±0.1 kcal/mol)

O/N=C\O[C@H](Cc1nnno1)Oc1cnn[nH]1:

conformer	shape	ΔE (kcal/mol)
1	H18-O1-N2-C3 178°; N2-C3-O4-C5 -148°; C3-O4-C5-C6 -126°; O4-C5-C6-C7 69°; C5-C6-C7-N8 14°; hydrogen bond N17-H···O1 2.03 Å	0.00
2	H18-O1-N2-C3 176°; N2-C3-O4-C5 49°; C3-O4-C5-C6 -135°; O4-C5-C6-C7 68°; C5-C6-C7-N8 -97°	3.51
3	H18-O1-N2-C3 -179°; N2-C3-O4-C5 -177°; C3-O4-C5-C6 -166°; O4-C5-C6-C7 75°; C5-C6-C7-N8 36°	3.92
4	H18-O1-N2-C3 -179°; N2-C3-O4-C5 -167°; C3-O4-C5-C6 67°; O4-C5-C6-C7 177°; C5-C6-C7-N8 -67°	4.03
5	H18-O1-N2-C3 -178°; N2-C3-O4-C5 -32°; C3-O4-C5-C6 -56°; O4-C5-C6-C7 -60°; C5-C6-C7-N8 -107°	4.40

O/N=C/O[C@H](c1ccccc1)[C@H]1OCCS1:

conformer	shape	ΔE (kcal/mol)
1	H17-O1-N2-C3 179°; N2-C3-O4-C5 -1°; C3-O4-C5-C6 -158°; O4-C5-C6-C7 -41°; O4-C5-C12-O13 63°	0.00
2	H17-O1-N2-C3 -175°; N2-C3-O4-C5 -2°; C3-O4-C5-C6 -76°; O4-C5-C6-C7 144°; O4-C5-C12-O13 66°	0.01
3	H17-O1-N2-C3 -178°; N2-C3-O4-C5 0°; C3-O4-C5-C6 -78°; O4-C5-C6-C7 -37°; O4-C5-C12-O13 -178°	0.17
4	H17-O1-N2-C3 -177°; N2-C3-O4-C5 0°; C3-O4-C5-C6 -77°; O4-C5-C6-C7 151°; O4-C5-C12-O13 -63°	0.64
5	H17-O1-N2-C3 -177°; N2-C3-O4-C5 -1°; C3-O4-C5-C6 -79°; O4-C5-C6-C7 -45°; O4-C5-C12-O13 -180°	0.74

O/N=C\O[C@H](c1ccccc1)[C@@H]1OCCS1:

conformer	shape	ΔE (kcal/mol)
1	H17-O1-N2-C3 -179°; N2-C3-O4-C5 -177°; C3-O4-C5-C6 -154°; O4-C5-C6-C7 141°; O4-C5-C12-O13 -65°	0.00
2	H17-O1-N2-C3 -180°; N2-C3-O4-C5 176°; C3-O4-C5-C6 -68°; O4-C5-C6-C7 -31°; O4-C5-C12-O13 179°	0.59
3	H17-O1-N2-C3 179°; N2-C3-O4-C5 -173°; C3-O4-C5-C6 -153°; O4-C5-C6-C7 -41°; O4-C5-C12-O13 -60°	0.84
4	H17-O1-N2-C3 -1°; N2-C3-O4-C5 167°; C3-O4-C5-C6 -67°; O4-C5-C6-C7 155°; O4-C5-C12-O13 -173°	0.84
5	H17-O1-N2-C3 -180°; N2-C3-O4-C5 174°; C3-O4-C5-C6 -69°; O4-C5-C6-C7 143°; O4-C5-C12-O13 55°	0.85

O/N=C/O[C@]1(C(F)(F)F)CNC[C@@H](OCC2CCCCC2)C1:

conformer	shape	ΔE (kcal/mol)
1	H23-O1-N2-C3 -173°; N2-C3-O4-C5 -2°; C3-O4-C5-C6 -171°; O4-C5-C6-F7 -58°; C12-C13-O14-C15 -85°	0.00
2	H23-O1-N2-C3 178°; N2-C3-O4-C5 -137°; C3-O4-C5-C6 -82°; O4-C5-C6-F7 -54°; C12-C13-O14-C15 -160°	0.31
3	H23-O1-N2-C3 -173°; N2-C3-O4-C5 0°; C3-O4-C5-C6 -73°; O4-C5-C6-F7 80°; C12-C13-O14-C15 -157°	0.62
4	H23-O1-N2-C3 -178°; N2-C3-O4-C5 175°; C3-O4-C5-C6 83°; O4-C5-C6-F7 -64°; C12-C13-O14-C15 -76°	2.28
5	H23-O1-N2-C3 176°; N2-C3-O4-C5 -4°; C3-O4-C5-C6 166°; O4-C5-C6-F7 58°; C12-C13-O14-C15 -82°; hydrogen bond N11-H···N2 2.14 Å	3.27

O/N=C\O[C@]1(C(F)(F)F)CNC[C@H](OCC2CCCCC2)C1:

conformer	shape	ΔE (kcal/mol)
1	H23-O1-N2-C3 -14°; N2-C3-O4-C5 124°; C3-O4-C5-C6 85°; O4-C5-C6-F7 176°; C12-C13-O14-C15 175°; O4 on C5 axial; C6 on C5 equatorial; O14 on C13 axial; C15 on C16 axial; hydrogen bond O1-H···O14 1.96 Å	0.00
2	H23-O1-N2-C3 1°; N2-C3-O4-C5 163°; C3-O4-C5-C6 81°; O4-C5-C6-F7 57°; C12-C13-O14-C15 74°; O4 on C5 equatorial; C6 on C5 axial; O14 on C13 equatorial; C15 on C16 equatorial	2.66
3	H23-O1-N2-C3 178°; N2-C3-O4-C5 -172°; C3-O4-C5-C6 135°; O4-C5-C6-F7 -65°; C12-C13-O14-C15 176°; O4 on C5 axial; C6 on C5 equatorial; O14 on C13 axial; C15 on C16 axial	2.71
4	H23-O1-N2-C3 -1°; N2-C3-O4-C5 -169°; C3-O4-C5-C6 -84°; O4-C5-C6-F7 58°; C12-C13-O14-C15 78°; O4 on C5 equatorial; C6 on C5 axial; O14 on C13 equatorial; C15 on C16 axial	4.38
5	H23-O1-N2-C3 2°; N2-C3-O4-C5 166°; C3-O4-C5-C6 81°; O4-C5-C6-F7 -61°; C12-C13-O14-C15 -72°; O4 on C5 equatorial; C6 on C5 axial; O14 on C13 equatorial; C15 on C16 equatorial	5.29

O/N=C\O[C@]1(C(F)(F)F)CNC[C@@H](OCC2CCCCC2)C1:

conformer	shape	ΔE (kcal/mol)
1	H23-O1-N2-C3 -179°; N2-C3-O4-C5 -140°; C3-O4-C5-C6 -82°; O4-C5-C6-F7 65°; C12-C13-O14-C15 -67°; O4 on C5 axial; C6 on C5 equatorial; O14 on C13 equatorial; C15 on C16 axial	0.00
2	H23-O1-N2-C3 -1°; N2-C3-O4-C5 159°; C3-O4-C5-C6 84°; O4-C5-C6-F7 176°; C12-C13-O14-C15 -86°; O4 on C5 axial; C6 on C5 equatorial; O14 on C13 equatorial; C15 on C16 equatorial	2.35
3	H23-O1-N2-C3 -179°; N2-C3-O4-C5 -142°; C3-O4-C5-C6 -83°; O4-C5-C6-F7 -176°; C12-C13-O14-C15 -79°	4.59
4	H23-O1-N2-C3 -4°; N2-C3-O4-C5 -175°; C3-O4-C5-C6 -78°; O4-C5-C6-F7 -54°; C12-C13-O14-C15 56°; O4 on C5 axial; C6 on C5 equatorial; O14 on C13 equatorial; C15 on C16 axial	4.74
5	H23-O1-N2-C3 -4°; N2-C3-O4-C5 -172°; C3-O4-C5-C6 -80°; O4-C5-C6-F7 65°; C12-C13-O14-C15 54°; O4 on C5 axial; C6 on C5 equatorial; O14 on C13 equatorial; C15 on C16 axial	6.24